Distorted molecules, computed positions (Å), displacements from the relaxed shape (Å), forces (eV/Å, ±0.009) and work on the way back, half of force times distance (eV). Atoms in the order of the SMILES, hydrogens last

## C#CC/C=C\S[C@@H](C=C)c1ccc([N+](=O)[O-])cc1

atom x y z dx dy dz Fx Fy Fz work
C1 -2.475 -0.686 2.562 0.037 0.094 -0.026 -15.671 -26.582 5.842 1.615
C2 -1.972 0.195 2.323 -0.079 -0.054 -0.161 14.742 22.962 -3.517 0.919
C3 -1.127 1.400 2.401 0.009 -0.091 0.080 -2.664 0.984 -4.747 0.247
C4 -1.570 2.124 1.004 -0.128 -0.021 -0.001 11.501 -0.963 1.198 0.727
C5 -0.477 2.492 0.120 0.072 -0.027 0.036 -4.470 -0.423 0.995 0.137
S6 1.310 2.286 0.220 0.112 -0.100 -0.049 -1.465 0.791 0.887 0.143
C7 1.686 1.063 -1.120 0.147 -0.082 -0.073 -3.414 3.325 -1.032 0.350
C8 3.131 1.010 -1.075 0.118 0.129 -0.046 -7.767 -6.991 12.789 1.203
C9 3.925 1.188 -1.921 0.091 -0.063 0.087 3.017 5.076 -11.673 0.530
C10 0.739 -0.039 -0.899 0.027 0.053 -0.083 0.008 -2.158 0.222 0.066
C11 -0.285 -0.422 -1.745 -0.025 0.037 -0.001 -0.021 -1.869 1.728 0.035
C12 -1.088 -1.604 -1.383 -0.011 -0.044 0.139 -2.607 2.117 -6.320 0.471
C13 -1.047 -2.372 -0.282 -0.140 -0.093 0.071 10.245 10.777 -1.743 1.280
N14 -1.887 -3.250 -0.157 -0.082 0.155 -0.078 -4.588 -12.249 7.346 1.048
O15 -1.701 -3.908 1.052 0.026 0.029 0.032 -0.849 2.012 -2.532 0.022
O16 -2.633 -3.782 -0.936 -0.048 -0.044 0.023 -0.885 1.020 -1.484 0.018
C17 0.182 -1.928 0.561 0.123 0.023 -0.025 -4.660 -3.498 1.266 0.343
C18 0.892 -0.812 0.269 0.023 0.042 -0.075 0.720 -0.624 1.204 0.050
H19 -3.081 -1.717 2.740 -0.040 -0.020 0.059 2.002 3.336 -0.565 0.090
H20 -1.406 2.134 3.080 -0.016 -0.037 -0.057 -0.981 0.658 1.904 0.059
H21 -0.065 1.397 2.423 0.003 0.110 0.032 0.797 -1.028 -0.189 0.058
H22 -2.507 2.261 0.789 -0.017 -0.053 0.000 -5.025 0.945 -1.239 -0.018
H23 -0.987 2.985 -0.738 -0.094 0.019 0.103 1.382 -0.201 -0.036 0.069
H24 1.239 1.585 -1.985 -0.026 -0.008 0.018 0.904 -0.065 -0.293 0.014
H25 3.326 0.323 -0.104 -0.077 -0.042 0.055 0.450 1.722 -1.835 0.104
H26 4.878 0.942 -2.013 -0.015 -0.099 -0.053 3.968 -0.772 -0.061 -0.010
H27 3.380 1.749 -2.797 -0.088 -0.023 0.086 1.802 -1.019 0.888 0.029
H28 -0.435 0.121 -2.641 -0.046 -0.006 0.003 -0.433 0.116 -0.830 -0.008
H29 -1.934 -1.932 -2.276 -0.091 -0.081 -0.053 2.367 1.084 2.749 0.224
H30 0.020 -2.655 1.447 -0.127 -0.123 -0.042 1.704 1.795 -0.784 0.202
H31 1.639 -0.479 0.990 0.034 0.085 -0.091 -0.112 -0.277 -0.135 0.008

Sum of the work: 10.027 eV. Energy above the relaxed shape: 9.849 eV

## CC(=O)Oc1cc(C=O)no1

atom x y z dx dy dz Fx Fy Fz work
C1 3.082 0.180 1.422 -0.019 0.026 0.026 2.680 0.124 -0.760 0.034
C2 1.721 0.030 1.139 0.090 0.013 -0.040 -8.328 -1.674 3.781 0.461
O3 0.796 -0.225 2.014 0.004 -0.030 0.016 4.063 1.111 -3.610 0.037
O4 1.368 0.154 -0.167 0.016 -0.023 -0.001 1.560 0.336 -0.517 -0.009
C5 0.120 0.112 -0.619 0.042 0.020 -0.033 -3.182 -1.185 3.534 0.137
C6 -1.169 -0.103 -0.048 -0.030 0.020 -0.019 2.649 0.057 1.511 0.054
C7 -1.996 -0.032 -1.157 -0.008 0.028 0.009 -0.543 -0.127 0.382 -0.002
C8 -3.476 -0.184 -1.267 -0.022 0.032 -0.031 1.216 -0.046 1.844 0.043
O9 -4.124 -0.377 -0.265 0.009 0.045 -0.006 -0.285 -0.015 -0.176 0.001
N10 -1.283 0.174 -2.212 0.053 0.004 0.069 -2.090 0.086 -3.540 0.177
O11 -0.010 0.223 -1.902 -0.007 -0.045 0.011 2.139 0.670 -0.956 0.028
H12 3.322 0.023 2.445 0.006 -0.011 -0.006 -0.171 0.159 0.745 0.004
H13 3.395 1.156 1.058 -0.037 0.025 0.009 0.371 -0.024 0.054 0.007
H14 3.597 -0.596 0.861 -0.030 0.003 0.048 0.360 0.150 -0.247 0.011
H15 -1.381 -0.319 1.001 0.016 -0.023 0.007 0.085 0.273 -0.696 0.005
H16 -3.903 -0.125 -2.231 -0.022 0.007 0.015 -0.525 0.105 -1.349 0.004

Sum of the work: 0.991 eV. Energy above the relaxed shape: 1.015 eV

## CS(=O)(=O)CC(=O)/C=C(/O)Br

atom x y z dx dy dz Fx Fy Fz work
C1 0.329 -0.346 -2.567 0.000 0.000 0.000 -0.256 0.019 0.053 0.000
S2 0.665 1.072 -1.576 0.000 0.000 0.000 1.318 0.057 0.196 0.000
O3 1.835 0.809 -0.788 0.000 0.000 0.000 0.761 -0.127 -0.336 0.000
O4 0.606 2.235 -2.410 0.000 0.000 0.000 -0.220 -0.168 0.178 0.000
C5 -0.542 1.132 -0.337 0.180 -0.021 0.120 -6.150 -0.107 -5.331 0.872
C6 -0.820 -0.087 0.418 0.000 0.000 0.000 1.242 -1.029 1.694 0.000
O7 -1.539 -1.003 0.062 0.000 0.000 0.000 -0.079 0.503 -0.357 0.000
C8 -0.001 -0.072 1.626 0.000 0.000 0.000 -0.162 -0.497 0.519 0.000
C9 -0.021 -0.993 2.601 0.000 0.000 0.000 0.063 0.010 0.153 0.000
O10 0.783 -0.873 3.665 0.000 0.000 0.000 -0.012 0.010 -0.044 0.000
Br11 -1.131 -2.503 2.642 0.000 0.000 0.000 0.005 0.007 -0.009 0.000
H12 1.180 -0.433 -3.239 0.000 0.000 0.000 0.016 0.062 0.045 0.000
H13 0.249 -1.223 -1.931 0.000 0.000 0.000 -0.005 0.002 0.003 0.000
H14 -0.586 -0.180 -3.127 0.000 0.000 0.000 0.005 -0.026 -0.004 0.000
H15 -0.537 2.061 0.115 0.000 0.000 0.000 0.659 1.607 1.390 0.000
H16 -1.625 1.254 -1.053 0.000 0.000 0.000 2.811 -0.264 1.812 0.000
H17 0.702 0.738 1.754 0.000 0.000 0.000 -0.002 -0.019 0.002 0.000
H18 0.634 -1.610 4.263 0.000 0.000 0.000 0.005 -0.037 0.033 0.000

Sum of the work: 0.872 eV. Energy above the relaxed shape: 1.015 eV